**Tautomers (computed, isolated molecules, 298.15 K, from a machine-learned potential, ±2 kJ/mol)**

| tautomer A | tautomer B | ΔH (A to B) (kJ/mol) | ΔG (A to B) (kJ/mol) |
| --- | --- | --- | --- |
| CC(C)c1nccnn1 | C=C(C)C1=NC=CNN1 | 102.7 | 102.2 |
| CC(C)c1nccnn1 | C=C(C)C1=NNC=CN1 | 80.0 | 80.2 |
| CC(C)c1nccc(C(=O)O)n1 | CC(C)=C1N=C(C(=O)O)C=CN1 | 87.2 | 82.8 |
| CC(C)c1nccc(C(=O)O)n1 | C=C(C)C1=NC=CC(=C(O)O)N1 | 190.6 | 186.9 |
| CC(C)c1nccc(C(=O)O)n1 | C=C(C)C1=NC=CC(C(=O)O)N1 | 116.1 | 113.2 |
| CC(C)c1nccc(C(=O)O)n1 | CC(C)=C1N=CC=C(C(=O)O)N1 | 94.0 | 88.7 |
| CS(=O)(=O)c1cc(N)ccn1 | CS(=O)(=O)c1cc(=N)cc[nH]1 | 71.8 | 71.8 |
| C=CC1CCN(OC(C)=O)C1 | C=CC1CCN(OC(=C)O)C1 | 90.5 | 94.3 |
| CC(=O)N1CCOC(Br)C1 | C=C(O)N1CCOC(Br)C1 | 101.7 | 102.6 |
| O=C(O)C(C(=O)O)[N+](=O)[O-] | O=C(O)C(=C(O)O)[N+](=O)[O-] | -36.7 | -26.0 |
| O=C(O)C(C(=O)O)[N+](=O)[O-] | O=C(O)C(C(=O)O)=[N+]([O-])O | -28.1 | -17.9 |